**Tautomeric equilibria, calculated (gas phase, 298.15 K, ±0.5 kcal/mol)**

tautomer A: tautomer B | ΔH (A to B) (kcal/mol) | ΔG (A to B) (kcal/mol)
C=CCNC(=O)OCBr: C=CCN=C(O)OCBr | 18.3 | 19.3
C=CCNC(=O)OCC#N: C=CCN=C(O)OCC#N | 19.1 | 19.7
C=CCNC(=O)OCC(=O)O: C=CCN=C(O)OC=C(O)O | 42.4 | 42.9
C=CCNC(=O)OCC(=O)O: C=CCN=C(O)OCC(=O)O | 20.5 | 20.7
C=CCNC(=O)OCC(=O)O: C=CCNC(=O)OC=C(O)O | 24.7 | 24.6